Isomers (calculated, gas phase, 298.15 K)

**C14H15N3O3S2 (±0.04 eV)**

| isomer | ΔH relative to the lowest isomer listed (eV) |
| --- | --- |
| C=Cc1nc(SC)nn1C(=O)OCC[C@H]1Cc2ccoc2S1 | 0.000 |
| C(#C[C@]12CO[C@H]1CCCO2)[C@H]1O[C@@H](/N=N/c2cscn2)CS1 | 3.492 |

**C12H22N4O (±0.012 eV)**

| isomer | ΔH relative to the lowest isomer listed (eV) |
| --- | --- |
| CN(C)[C@]1(Cn2ccnn2)CCC[C@@H](CO)C1 | 0.000 |
| CN(C)[C@]1(Cn2ccnn2)CCC[C@H](CO)C1 | 0.111 |

**C9H10N2O3 (±0.01 eV)**

| isomer | ΔH relative to the lowest isomer listed (eV) |
| --- | --- |
| Cc1cccc(C(=O)O)c1/C(N)=N/O | 0.000 |
| Cc1cccc(C(=O)O)c1/C(N)=N\O | 0.125 |

**C13H17NO2S (±0.012 eV)**

| isomer | ΔH relative to the lowest isomer listed (eV) |
| --- | --- |
| C=C[C@H](N/C=C/c1ccc(C)cc1)S(C)(=O)=O | 0.000 |
| C=C[C@H](N/C=C\c1ccc(C)cc1)S(C)(=O)=O | 0.007 |